Computed conformers (gas phase, atoms numbered as in the SMILES, hydrogens last, ±0.1 kcal/mol)

**COC(=O)c1sncc1C(=O)O**

conformer: shape | ΔE (kcal/mol)
1: C1-O2-C3-O4 0°; O2-C3-C5-S6 0°; C8-C9-C10-O11 0°; C9-C10-O12-H17 0°; hydrogen bond O12-H···O4 1.67 Å | 0.00
2: C1-O2-C3-O4 -7°; O2-C3-C5-S6 121°; C8-C9-C10-O11 164°; C9-C10-O12-H17 179° | 3.74
3: C1-O2-C3-O4 1°; O2-C3-C5-S6 33°; C8-C9-C10-O11 28°; C9-C10-O12-H17 -179° | 3.88
4: C1-O2-C3-O4 0°; O2-C3-C5-S6 -39°; C8-C9-C10-O11 152°; C9-C10-O12-H17 178° | 4.23
5: C1-O2-C3-O4 -4°; O2-C3-C5-S6 138°; C8-C9-C10-O11 -26°; C9-C10-O12-H17 -180° | 4.24

**COC(=O)c1snnc1C#C/C=N/OCCO**

1: C1-O2-C3-O4 0°; O2-C3-C5-S6 177°; C12-N13-O14-C15 178°; N13-O14-C15-C16 58°; O14-C15-C16-O17 -78°; hydrogen bond O17-H···N13 2.00 Å | 0.00
2: C1-O2-C3-O4 0°; O2-C3-C5-S6 1°; C12-N13-O14-C15 -178°; N13-O14-C15-C16 -58°; O14-C15-C16-O17 82°; hydrogen bond O17-H···N13 2.15 Å | 1.07
3: C1-O2-C3-O4 0°; O2-C3-C5-S6 -1°; C12-N13-O14-C15 178°; N13-O14-C15-C16 -76°; O14-C15-C16-O17 -61° | 1.60